Relaxed molecules, computed positions (Å). Atoms in the order of the SMILES, hydrogens last

atom	x (Å)	y (Å)	z (Å)
C1	0.707	-0.373	-2.021
C2	0.267	-0.377	-0.583
C3	0.397	-1.438	0.231
C4	1.005	-2.736	-0.097
C5	1.607	-3.556	0.960
O6	0.321	-3.881	0.445
C7	-0.365	0.866	-0.079
C8	-0.272	1.236	1.268
C9	-0.883	2.385	1.747
C10	-1.594	3.192	0.869
Cl11	-2.349	4.635	1.454
C12	-1.691	2.865	-0.475
C13	-1.071	1.711	-0.939
H14	1.322	0.502	-2.229
H15	1.275	-1.259	-2.281
H16	-0.155	-0.329	-2.687
H17	-0.003	-1.384	1.238
H18	1.363	-2.894	-1.105
H19	1.611	-3.179	1.976
H20	2.396	-4.254	0.707
H21	0.308	0.630	1.950
H22	-0.799	2.664	2.787
H23	-2.243	3.506	-1.147
H24	-1.155	1.468	-1.988

Bonds of each atom but hydrogen, with their lengths:
C1: C2 1.504, H14 1.090, H15 1.084, H16 1.090
C2: C1 1.504, C3 1.344, C7 1.483
C3: C2 1.344, C4 1.470, H17 1.085
C4: C3 1.470, C5 1.467, O6 1.440, H18 1.081
C5: C4 1.467, O6 1.423, H19 1.084, H20 1.083
O6: C4 1.440, C5 1.423
C7: C2 1.483, C8 1.400, C13 1.397
C8: C7 1.400, C9 1.387, H21 1.081
C9: C8 1.387, C10 1.388, H22 1.080
C10: C9 1.388, Cl11 1.730, C12 1.387
Cl11: C10 1.730
C12: C10 1.387, C13 1.390, H23 1.080
C13: C7 1.397, C12 1.390, H24 1.080

Double bond: C2=C3
Aromatic bonds: C7:C8, C7:C13, C8:C9, C9:C10, C10:C12, C12:C13

SMILES: C/C(=C\[C@H]1CO1)c1ccc(Cl)cc1


atom	x (Å)	y (Å)	z (Å)
F1	-3.219	0.651	1.949
C2	-2.399	-0.056	1.153
C3	-2.831	-1.278	0.672
C4	-1.965	-1.989	-0.150
C5	-0.713	-1.481	-0.473
C6	-0.294	-0.242	0.023
C7	1.021	0.312	-0.316
C8	1.567	1.511	0.071
C9	2.866	1.731	-0.454
C10	3.294	0.695	-1.233
S11	2.123	-0.545	-1.331
C12	-1.162	0.475	0.853
H13	-3.809	-1.650	0.938
H14	-2.270	-2.947	-0.544
H15	-0.060	-2.053	-1.116
H16	1.058	2.217	0.708
H17	3.453	2.616	-0.262
H18	4.232	0.595	-1.754
H19	-0.894	1.437	1.264

Bonds of each atom but hydrogen, with their lengths:
F1: C2 1.344
C2: F1 1.344, C3 1.382, C12 1.379
C3: C2 1.382, C4 1.390, H13 1.080
C4: C3 1.390, C5 1.389, H14 1.080
C5: C4 1.389, C6 1.399, H15 1.080
C6: C5 1.399, C7 1.467, C12 1.399
C7: C6 1.467, C8 1.373, S11 1.726
C8: C7 1.373, C9 1.418, H16 1.079
C9: C8 1.418, C10 1.365, H17 1.079
C10: C9 1.365, S11 1.708, H18 1.078
S11: C7 1.726, C10 1.708
C12: C2 1.379, C6 1.399, H19 1.080

Aromatic bonds: C2:C3, C2:C12, C3:C4, C4:C5, C5:C6, C6:C12, C7:C8, C7:S11, C8:C9, C9:C10, C10:S11

SMILES: Fc1cccc(-c2cccs2)c1


atom	x (Å)	y (Å)	z (Å)
C1	0.628	-1.460	1.674
C2	0.185	-1.086	0.282
C3	1.325	-1.099	-0.727
O4	2.327	-0.159	-0.422
O5	-0.380	0.260	0.422
S6	-0.881	0.994	-0.875
C7	-1.877	2.211	-0.104
O8	0.231	1.637	-1.504
O9	-1.689	0.107	-1.646
H10	0.967	-2.495	1.677
H11	-0.195	-1.362	2.378
H12	1.449	-0.820	1.985
H13	-0.619	-1.732	-0.075
H14	0.938	-0.953	-1.737
H15	1.781	-2.089	-0.685
H16	2.008	0.695	-0.733
H17	-2.255	2.842	-0.904
H18	-1.255	2.787	0.575
H19	-2.690	1.719	0.419

Bonds of each atom but hydrogen, with their lengths:
C1: C2 1.508, H10 1.089, H11 1.087, H12 1.086
C2: C1 1.508, C3 1.522, O5 1.466, H13 1.091
C3: C2 1.522, O4 1.407, H14 1.091, H15 1.091
O4: C3 1.407, H16 0.963
O5: C2 1.466, S6 1.572
S6: O5 1.572, C7 1.751, O8 1.430, O9 1.426
C7: S6 1.751, H17 1.087, H18 1.086, H19 1.085
O8: S6 1.430
O9: S6 1.426

Double bonds: S6=O8, S6=O9

SMILES: C[C@H](CO)OS(C)(=O)=O


atom	x (Å)	y (Å)	z (Å)
C1	1.015	0.557	-2.729
C2	0.467	-0.458	-2.064
C3	0.882	-0.882	-0.684
C4	-0.228	-0.660	0.305
C5	-0.663	0.739	0.634
C6	-0.222	1.187	2.016
Cl7	1.563	1.265	2.137
N8	-0.765	-1.711	0.799
O9	-1.807	-1.380	1.691
H10	1.824	1.135	-2.301
H11	0.676	0.830	-3.717
H12	-0.344	-1.021	-2.512
H13	1.138	-1.941	-0.672
H14	1.754	-0.306	-0.370
H15	-0.274	1.423	-0.119
H16	-1.754	0.786	0.608
H17	-0.586	2.186	2.234
H18	-0.558	0.495	2.781
H19	-2.115	-2.247	1.963

Bonds of each atom but hydrogen, with their lengths:
C1: C2 1.331, H10 1.082, H11 1.080
C2: C1 1.331, C3 1.502, H12 1.084
C3: C2 1.502, C4 1.503, H13 1.090, H14 1.091
C4: C3 1.503, C5 1.502, N8 1.279
C5: C4 1.502, C6 1.518, H15 1.089, H16 1.092
C6: C5 1.518, Cl7 1.791, H17 1.085, H18 1.085
Cl7: C6 1.791
N8: C4 1.279, O9 1.411
O9: N8 1.411, H19 0.959

Double bonds: C1=C2, C4=N8

SMILES: C=CC/C(CCCl)=N/O